# Geometry (calculated, isolated molecules, Å, at the energy minimum)

## CC(C)[C@H]1CN[C@H](CO)O[C@@H](C)C1, C10H21NO2

Rotational constants (GHz): 1.239, 0.481, 0.392

34
CC(C)[C@H]1CN[C@H](CO)O[C@@H](C)C1
H 4.134 0.149 0.668
H 0.211 1.685 -0.093
H 1.747 2.949 1.271
H 3.075 -0.840 -0.329
H 3.368 2.340 1.611
C -2.895 -0.946 -1.994
H -3.620 -1.495 -1.398
C -1.663 -0.650 -1.160
H 0.350 -1.202 0.797
O -2.565 -1.734 -3.115
C -2.009 -1.111 1.960
C 0.659 0.090 -1.442
H 0.540 0.053 1.992
H -1.031 0.909 -2.232
H 1.974 1.587 2.369
C 3.097 -0.147 0.511
H -1.580 0.967 1.663
O -2.087 0.171 -0.088
C 2.332 2.046 1.446
C 0.115 -0.154 1.008
N -0.682 -0.017 -2.006
H 2.624 1.603 -0.611
H 1.077 -0.919 -1.400
H 1.265 0.655 -2.152
H -1.527 -1.194 2.935
H -1.735 -1.368 -3.443
H -3.348 0.009 -2.288
C 0.763 0.738 -0.055
H -1.237 -1.591 -0.798
C 2.228 1.084 0.268
H 2.772 -0.687 1.402
H -3.072 -0.937 2.108
H -1.883 -2.063 1.440
C -1.395 0.019 1.153

## CC(C)[C@H]1CN[C@@H](CO)O[C@@H](C)C1, C10H21NO2

Rotational constants (GHz): 1.310, 0.461, 0.387

34
CC(C)[C@H]1CN[C@@H](CO)O[C@@H](C)C1
C -2.453 0.377 0.169
H 3.105 -2.574 0.670
O 4.001 -0.995 1.680
H 3.097 1.722 -1.368
C -0.096 0.494 -0.840
H -2.976 -0.141 0.980
H -2.571 0.389 -1.998
C 2.888 -1.828 1.443
H 2.079 0.821 -2.497
H -1.187 -1.536 1.739
C -0.768 -1.395 0.739
H -0.085 -0.286 -1.607
H -0.530 1.384 -1.301
H -4.088 0.005 -1.194
H -1.359 -2.021 0.069
H -3.820 2.057 0.238
C 1.344 0.850 -0.480
H 1.574 2.422 -1.934
H 0.790 -2.401 -0.154
H 1.371 -0.348 1.807
C 2.068 1.496 -1.642
C -2.749 1.865 0.311
H -2.261 2.442 -0.476
N 0.594 -1.922 0.713
H 1.321 1.545 0.371
H 2.662 -2.350 2.369
H 4.057 -0.417 0.914
C 1.673 -1.033 1.008
H -2.818 -1.208 -1.294
H -2.402 2.246 1.272
C -0.954 0.078 0.355
H -0.629 0.684 1.209
O 2.130 -0.278 -0.116
C -3.009 -0.145 -1.154

## CC(=O)c1cccc2cccc(CCO)c12, C14H14O2

Rotational constants (GHz): 0.726, 0.517, 0.353

30
CC(=O)c1cccc2cccc(CCO)c12
H -2.994 -2.169 -0.294
H 0.378 2.090 -2.654
H -1.395 -2.058 -1.100
C 2.770 -0.829 1.038
C -1.800 1.962 0.158
H 3.852 -0.821 1.063
H -3.398 1.179 0.894
C 0.064 0.771 -1.025
H -1.267 1.653 1.059
H -1.695 1.540 -1.950
O -3.196 1.969 0.384
C 2.263 1.371 -1.896
H 2.845 1.919 -2.622
H 2.560 -2.059 2.767
C -1.497 -1.146 0.849
C 2.114 -0.096 0.019
C -0.021 -0.864 0.908
H -1.624 -3.165 0.241
C -1.917 -2.190 -0.154
C 0.856 1.452 -1.921
C -1.414 1.053 -1.016
H 3.958 0.581 -0.867
C 0.651 -1.542 1.900
H -1.508 2.986 -0.067
H 0.083 -2.123 2.616
O -2.283 -0.653 1.631
C 0.691 -0.071 -0.046
H -2.014 0.148 -0.965
C 2.057 -1.518 1.979
C 2.879 0.626 -0.929

## C=CC[C@](C)(N1CCCOC1)[C@]1(CO)COCc2ncncc21, C17H25N3O3

Rotational constants (GHz): 0.456, 0.204, 0.189

48
C=CC[C@](C)(N1CCCOC1)[C@]1(CO)COCc2ncncc21
H -1.941 -0.007 0.153
H 0.670 1.680 -1.823
H -2.473 1.542 -2.963
C 0.232 2.153 0.858
C 0.807 0.601 -1.808
C 0.100 0.015 -0.582
C -1.412 0.326 -0.738
C 1.199 -3.908 -0.308
N 0.381 4.492 0.327
C -2.540 0.461 -2.965
H 1.873 0.387 -1.821
C -0.795 2.487 1.745
C -0.598 -2.295 0.202
C 0.801 3.234 0.186
H -2.158 -1.341 -1.999
H 0.853 0.495 2.854
H 1.634 3.095 -0.490
H 2.035 -1.182 0.288
H 0.645 -3.279 1.683
C 0.694 0.712 0.728
H 1.346 -4.983 -0.357
H -1.386 -2.624 -0.482
H -3.021 -0.005 -3.813
H -1.524 1.411 -0.785
C 0.754 -2.118 -1.755
C 2.235 0.677 0.717
H -2.537 1.547 2.528
C -1.456 1.461 2.624
H 1.756 -1.788 -2.043
H 0.054 -1.916 -2.570
O 0.731 -3.513 -1.590
H -1.077 -1.743 1.003
O -1.101 0.135 2.304
H 2.167 -3.440 -0.101
H -0.548 -4.327 0.915
H 0.365 0.220 -2.725
C -2.057 -0.263 -1.956
C 0.154 -3.512 0.737
O 2.743 -0.639 0.685
C 0.285 0.027 2.040
H 0.535 -1.027 2.035
N 0.382 -1.447 -0.496
H 2.630 1.255 -0.120
C -0.627 4.673 1.178
H -1.191 1.689 3.663
H -0.988 5.686 1.296
H 2.594 1.158 1.631
N -1.228 3.739 1.909